Heats of reaction (computed, gas phase, 298.15 K, from a machine-learned potential, ±0.7 kcal/mol)

reaction                                                                  type                                                                ΔH (kcal/mol)
CS(=O)CC(=O)C=CCC#N + water, O → CSCC(=O)C=CCC#N + hydrogen peroxide, OO  reverse of the oxidation of the sulfur atom with hydrogen peroxide  51.7
CSCC(=O)C1CC=CCC1CC(=O)O → CSCC(=O)C=CCC(=O)O + 1,3-butadiene, C=CC=C     reverse of the Diels-Alder reaction with 1,3-butadiene              39.8
CSCC(=O)CC(Br)CC(C)(C)C → CSCC(=O)C=CCC(C)(C)C + hydrogen bromide, Br     reverse of the addition of hydrogen bromide to the C=C bond         13.4